**Conformers (calculated, isolated molecules, atoms numbered as in the SMILES, hydrogens last, ±0.1 kcal/mol)**

NCCSCc1ccccc1:

conformer	shape	energy above the lowest (kcal/mol)
1	H12-N1-C2-C3 -51°; N1-C2-C3-S4 59°; C2-C3-S4-C5 69°; C3-S4-C5-C6 56°; S4-C5-C6-C7 64°	0.00
2	H12-N1-C2-C3 -58°; N1-C2-C3-S4 178°; C2-C3-S4-C5 -69°; C3-S4-C5-C6 -53°; S4-C5-C6-C7 114°	0.56
3	H12-N1-C2-C3 66°; N1-C2-C3-S4 -61°; C2-C3-S4-C5 -92°; C3-S4-C5-C6 61°; S4-C5-C6-C7 -111°	0.58
4	H12-N1-C2-C3 58°; N1-C2-C3-S4 63°; C2-C3-S4-C5 -119°; C3-S4-C5-C6 63°; S4-C5-C6-C7 70°	0.59
5	H12-N1-C2-C3 -61°; N1-C2-C3-S4 69°; C2-C3-S4-C5 -171°; C3-S4-C5-C6 -61°; S4-C5-C6-C7 -69°	1.26

NCSCC(F)(F)F:

conformer	shape	energy above the lowest (kcal/mol)
1	H9-N1-C2-S3 -71°; N1-C2-S3-C4 -58°; C2-S3-C4-C5 -87°; S3-C4-C5-F6 179°	0.00
2	H9-N1-C2-S3 74°; N1-C2-S3-C4 -58°; C2-S3-C4-C5 -77°; S3-C4-C5-F6 -179°	0.17
3	H9-N1-C2-S3 56°; N1-C2-S3-C4 -167°; C2-S3-C4-C5 -82°; S3-C4-C5-F6 -61°	0.84
4	H9-N1-C2-S3 61°; N1-C2-S3-C4 55°; C2-S3-C4-C5 -120°; S3-C4-C5-F6 -59°	1.83